**Heats of reaction, computed (gas phase, 298.15 K, ±2 to 5 kJ/mol)**

reaction	type	ΔH (kJ/mol)
C=CCC=CC(=O)CC(N)=O + 1,3-butadiene, C=CC=C → C=CCC1CC=CCC1C(=O)CC(N)=O	Diels-Alder reaction with 1,3-butadiene	-159
C=CCC=CC(=O)CC(N)=O + methane, C → C=CC(=O)CC(N)=O + 1-butene, C=CCC	exchange of groups with methane	27
C=CCC=CC(=O)CC(N)=O + water, O → C=CCC=CC(O)(O)CC(N)=O	hydration of the carbonyl group	-21
C=CCC=CC(=O)CC(N)=O + bromine, BrBr → NC(=O)CC(=O)C=CCC(Br)CBr	addition of bromine to the C=C bond	-128
CC(C)(C)C1CS1 + chlorine, ClCl → CC(C)(C)C1(Cl)CS1 + hydrogen chloride, Cl	chlorination of a saturated carbon	-115
CC(C)(C)C1CS1 + chlorine, ClCl → CC(C)(CCl)C1CS1 + hydrogen chloride, Cl	chlorination of a saturated carbon	-119
CC(C)(C)C1CS1 + methane, C → isobutane, CC(C)C + CC1CS1	exchange of groups with methane	21
CC(C)(C)C1CS1 + hydrogen peroxide, OO → CC(C)(C)C1CS1=O + water, O	oxidation of the sulfur atom with hydrogen peroxide	-205
CN(COCc1ccnnc1)C(O)n1nnc([N+](=O)[O-])n1 + nitric acid, O[N+](=O)[O-] → CN(COCc1cnncc1[N+](=O)[O-])C(O)n1nnc([N+](=O)[O-])n1 + water, O	nitration of the aromatic ring with nitric acid	-99
CN(COCc1ccnnc1)C(O)n1nnc([N+](=O)[O-])n1 + chlorine, ClCl → CN(COCc1cnnc(Cl)c1)C(O)n1nnc([N+](=O)[O-])n1 + hydrogen chloride, Cl	chlorination of the aromatic ring	-119
CN(COCc1ccnnc1)C(O)n1nnc([N+](=O)[O-])n1 + methane, C → COCN(C)C(O)n1nnc([N+](=O)[O-])n1 + Cc1ccnnc1	exchange of groups with methane	14
CN(COCc1ccnnc1)C(O)n1nnc([N+](=O)[O-])n1 + nitric acid, O[N+](=O)[O-] → CN(COCc1cnnc([N+](=O)[O-])c1)C(O)n1nnc([N+](=O)[O-])n1 + water, O	nitration of the aromatic ring with nitric acid	-99
Nc1cccc(CC[N+](=O)[O-])c1 + methane, C → CCc1cccc(N)c1 + nitromethane, C[N+](=O)[O-]	exchange of groups with methane	24
Nc1cccc(CC[N+](=O)[O-])c1 + chlorine, ClCl → Nc1cc(CC[N+](=O)[O-])ccc1Cl + hydrogen chloride, Cl	chlorination of the aromatic ring	-127
Nc1cccc(CC[N+](=O)[O-])c1 + nitric acid, O[N+](=O)[O-] → Nc1cc(CC[N+](=O)[O-])ccc1[N+](=O)[O-] + water, O	nitration of the aromatic ring with nitric acid	-134
Nc1cccc(CC[N+](=O)[O-])c1 + chlorine, ClCl → Nc1cccc(C(Cl)C[N+](=O)[O-])c1 + hydrogen chloride, Cl	chlorination of a saturated carbon	-114
OCCNNc1scc(O)c1CNO + methane, C → ethanol, CCO + CNNc1scc(O)c1CNO	exchange of groups with methane	38
OCCNNc1scc(O)c1CNO + chlorine, ClCl → OCCNNc1sc(Cl)c(O)c1CNO + hydrogen chloride, Cl	chlorination of the aromatic ring	-103
OCCNNc1scc(O)c1CNO → C=CNNc1scc(O)c1CNO + water, O	loss of water	37
OCCNNc1scc(O)c1CNO + chlorine, ClCl → OCC(Cl)NNc1scc(O)c1CNO + hydrogen chloride, Cl	chlorination of a saturated carbon	-137
C=CCNc1cccc(C2CC2)c1 + 1,3-butadiene, C=CC=C → C1=CCC(CNc2cccc(C3CC3)c2)CC1	Diels-Alder reaction with 1,3-butadiene	-166
C=CCNc1cccc(C2CC2)c1 + water, O → CC(O)CNc1cccc(C2CC2)c1	addition of water to the C=C bond	-57
C=CCNc1cccc(C2CC2)c1 + nitric acid, O[N+](=O)[O-] → C=CCNc1cc(C2CC2)cc([N+](=O)[O-])c1 + water, O	nitration of the aromatic ring with nitric acid	-135
C=CCNc1cccc(C2CC2)c1 + bromine, BrBr → BrCC(Br)CNc1cccc(C2CC2)c1	addition of bromine to the C=C bond	-126
O=C1C=CC=CC1Cl + methylamine, CN → CN=C1C=CC=CC1Cl + water, O	imine formation with methylamine	-16
O=C1C=CC=CC1Cl + bromine, BrBr → O=C1C=CC(Br)C(Br)C1Cl	addition of bromine to the C=C bond	-101
O=C1C=CC=CC1Cl + hydrogen bromide, Br → O=C1CC(Br)C=CC1Cl	addition of hydrogen bromide to the C=C bond	-49
O=C1C=CC=CC1Cl + hydrogen, [H][H] → O=C1C=CCCC1Cl	hydrogenation of the C=C bond	-120
CCC(N)C(=O)OCC(N)=O + water, O → CCC(N)C(=O)O + NC(=O)CO	hydrolysis of the C(=O)-O bond	6
CCC(N)C(=O)OCC(N)=O + methane, C → acetamide, CC(N)=O + CCC(N)C(=O)OC	exchange of groups with methane	13
CCC(N)C(=O)OCC(N)=O + water, O → CCC(N)C(=O)OCC(=O)O + ammonia, N	hydrolysis of the C(=O)-N bond	11
CCC(N)C(=O)OCC(N)=O + methane, C → CC(=O)OCC(N)=O + CCCN	exchange of groups with methane	20